**Reaction enthalpies from bond strengths, calculated (isolated molecules, 298.15 K, bond dissociation enthalpies in kJ/mol, machine-learned potential, ±2 kJ/mol)**

C#CCC(=O)OCO + ClCl → O=C(CCl)OCO + C#CCl
Broken: C-C in C#CCC(=O)OCO 495.7, Cl-Cl in ClCl 242.0
Formed: C-Cl in O=C(CCl)OCO 317.8, C-Cl in C#CCl 458.6
ΔH = 737.7 - 776.4 = -38.7 kJ/mol